Computed bond dissociation enthalpies (isolated molecules, 298.15 K, ±0.5 kcal/mol):

CC(C)(CN)C(F)(F)F:

bond: radicals formed, bond dissociation enthalpy (kcal/mol)
C-F: CC(C)(CN)[C](F)F + [F] (fluorine atom), 127.2
C-H: [CH2]C(C)(CN)C(F)(F)F + [H] (hydrogen atom), 102.8
N-H: CC(C)(C[NH])C(F)(F)F + [H] (hydrogen atom), 99.0
C-C: C[C](C)CN + F[C](F)F, 98.6
C-H: CC(C)([CH]N)C(F)(F)F + [H] (hydrogen atom), 92.7
C-C: [CH3] (methyl radical) + C[C](CN)C(F)(F)F, 89.4
C-N: [CH2]C(C)(C)C(F)(F)F + [NH2] (amino radical), 86.1
C-C: C[C](C)C(F)(F)F + [CH2]N, 80.8

CC(C)(CN)C(N)=O:

N-H: CC(C)(CN)C([NH])=O + [H] (hydrogen atom), 112.9
C-H: [CH2]C(C)(CN)C(N)=O + [H] (hydrogen atom), 102.0
N-H: CC(C)(C[NH])C(N)=O + [H] (hydrogen atom), 100.1
C-N: CC(C)([C]=O)CN + [NH2] (amino radical), 99.4
C-H: CC(C)([CH]N)C(N)=O + [H] (hydrogen atom), 92.9
C-N: [CH2]C(C)(C)C(N)=O + [NH2] (amino radical), 88.0
C-C: C[C](C)CN + N[C]=O, 86.9
C-C: [CH3] (methyl radical) + C[C](CN)C(N)=O, 82.2
C-C: C[C](C)C(N)=O + [CH2]N, 76.2

CC(C)(CN)CC#N:

C-C: [CH2]C(C)(C)CN + [C]#N, 123.6
C-H: [CH2]C(C)(CN)CC#N + [H] (hydrogen atom), 102.4
N-H: CC(C)(C[NH])CC#N + [H] (hydrogen atom), 99.3
C-H: CC(C)([CH]C#N)CN + [H] (hydrogen atom), 94.0
C-H: CC(C)([CH]N)CC#N + [H] (hydrogen atom), 93.1
C-C: [CH3] (methyl radical) + C[C](CN)CC#N, 89.4
C-N: [CH2]C(C)(C)CC#N + [NH2] (amino radical), 87.6
C-C: C[C](C)CN + [CH2]C#N, 83.4
C-C: C[C](C)CC#N + [CH2]N, 82.2

CC(C)(CN)CC(=O)O:

C-O: CC(C)(CN)C[C]=O + [OH] (hydroxyl radical), 110.1
O-H: CC(C)(CN)CC([O])=O + [H] (hydrogen atom), 109.3
C-H: [CH2]C(C)(CN)CC(=O)O + [H] (hydrogen atom), 101.9
N-H: CC(C)(C[NH])CC(=O)O + [H] (hydrogen atom), 100.6
C-H: CC(C)([CH]C(=O)O)CN + [H] (hydrogen atom), 96.9
C-C: [CH2]C(C)(C)CN + O=[C]O, 94.3
C-H: CC(C)([CH]N)CC(=O)O + [H] (hydrogen atom), 93.3
C-N: [CH2]C(C)(C)CC(=O)O + [NH2] (amino radical), 88.4
C-C: [CH3] (methyl radical) + C[C](CN)CC(=O)O, 86.5
C-C: C[C](C)CN + [CH2]C(=O)O, 84.9
C-C: C[C](C)CC(=O)O + [CH2]N, 80.7

CC(C)(CN)CC(F)(F)F:

C-F: CC(C)(CN)C[C](F)F + [F] (fluorine atom), 126.8
C-H: [CH2]C(C)(CN)CC(F)(F)F + [H] (hydrogen atom), 102.6
C-H: CC(C)([CH]C(F)(F)F)CN + [H] (hydrogen atom), 101.3
C-C: [CH2]C(C)(C)CN + F[C](F)F, 100.5
N-H: CC(C)(C[NH])CC(F)(F)F + [H] (hydrogen atom), 99.3
C-H: CC(C)([CH]N)CC(F)(F)F + [H] (hydrogen atom), 93.3
C-C: C[C](C)CN + [CH2]C(F)(F)F, 89.5
C-N: [CH2]C(C)(C)CC(F)(F)F + [NH2] (amino radical), 87.4
C-C: [CH3] (methyl radical) + C[C](CN)CC(F)(F)F, 86.0
C-C: C[C](C)CC(F)(F)F + [CH2]N, 78.4

CC(C)(CN)CC1CC1:

C-H: CC(C)(CN)CC1[CH]C1 + [H] (hydrogen atom), 109.2
C-H: CC(C)(CN)C[C]1CC1 + [H] (hydrogen atom), 105.5
C-H: [CH2]C(C)(CN)CC1CC1 + [H] (hydrogen atom), 101.9
N-H: CC(C)(C[NH])CC1CC1 + [H] (hydrogen atom), 99.5
C-C: [CH2]C(C)(C)CN + [CH]1CC1, 98.4
C-H: CC(C)([CH]C1CC1)CN + [H] (hydrogen atom), 97.6
C-H: CC(C)([CH]N)CC1CC1 + [H] (hydrogen atom), 92.8
C-C: [CH3] (methyl radical) + C[C](CN)CC1CC1, 87.3
C-N: [CH2]C(C)(C)CC1CC1 + [NH2] (amino radical), 86.3
C-C: C[C](C)CN + [CH2]C1CC1, 84.1
C-C: C[C](C)CC1CC1 + [CH2]N, 79.9